Calculated forces (±0.00018 hartree/bohr), one bond to hydrogen stretched or pressed. Atoms in the order of the SMILES, hydrogens last

molecule	bond	relaxed length (bohr)	length (bohr)	force on H, away from its neighbour (hartree/bohr)	energy above the relaxed shape (hartree)
CC(C)(C)/C(C[SiH3])=N\O	C3–H15	2.051	2.460	-0.0800	0.0200